# Computed bonds broken and formed (gas phase, 298.15 K, bond dissociation enthalpies in kcal/mol, ±0.5 kcal/mol)

NC(=O)c1sncc1CC(=O)c1cccc2nnsc12 + Cl (hydrogen chloride) → NC(=O)c1sncc1CC(=O)c1ccc(Cl)c2nnsc12 + [H][H] (hydrogen): ΔH 17.0 kcal/mol
  broken: C-H in NC(=O)c1sncc1CC(=O)c1cccc2nnsc12 114.8, Cl-H in Cl (hydrogen chloride) 103.0
  formed: C-Cl in NC(=O)c1sncc1CC(=O)c1ccc(Cl)c2nnsc12 96.7, H-H in [H][H] (hydrogen) 104.1

NC(=O)n1ccnc1 + Br (hydrogen bromide) → NBr + O=Cn1ccnc1: ΔH 39.8 kcal/mol
  broken: N-C in NC(=O)n1ccnc1 100.7, Br-H in Br (hydrogen bromide) 87.2
  formed: N-Br in NBr 52.1, C-H in O=Cn1ccnc1 96.0

NC(=O)n1nccn1 + Br (hydrogen bromide) → NBr + O=Cn1nccn1: ΔH 42.5 kcal/mol
  broken: N-C in NC(=O)n1nccn1 105.5, Br-H in Br (hydrogen bromide) 87.2
  formed: N-Br in NBr 52.1, C-H in O=Cn1nccn1 98.1